Isomers (calculated, gas phase, 298.15 K):

**C2H7FN2 (±0.011 eV)**

isomer: ΔH relative to the lowest isomer listed (eV)
NC[C@@H](N)F: 0.000
NCNCF: 0.363

**C11H22N4O (±0.011 eV)**

CC(=O)[C@@]1(NN)CC[C@@H]2CCCCN[C@@H]2N1: 0.234
CC(=O)[C@@]1(NN)CC[C@@H]2CCCCN[C@H]2N1: 0.000
CC(=O)[C@@]1(NN)CC[C@H]2CCCCN[C@@H]2N1: 0.275
CC(=O)[C@@]1(NN)CC[C@H]2CCCCN[C@H]2N1: 0.124

**C14H26FN4P (±0.013 eV)**

C[C@@H](c1n[nH]c(F)n1)[P@](C)CCC1(N(C)C)CCCC1: 0.000
C[C@@H](c1n[nH]c(F)n1)[P@@](C)CCC1(N(C)C)CCCC1: 0.056

**C8H10N4S (±0.02 eV)**

CN(C)c1scc2cnc(N)nc12: 0.688
CNc1nc2c(SC)nccc2[nH]1: 0.000
c1nnc2c(n1)S[C@@H]1CCN[C@@H]1C2: 1.520
C(/CSC1CC1)=N\c1nccnn1: 3.029